**Calculated heats of reaction (isolated molecules, 298.15 K, from a machine-learned potential, ±3 kJ/mol)**

reaction	ΔH (kJ/mol)
Cc1ccc(-c2ccccc2)o1 + nitric acid (O[N+](=O)[O-]) → Cc1oc(-c2ccccc2)cc1[N+](=O)[O-] + water (O)	-120
Cc1ccc(C(=O)OO)o1 + nitric acid (O[N+](=O)[O-]) → Cc1oc(C(=O)OO)cc1[N+](=O)[O-] + water (O)	-107
Cc1ccc(C(C)(C)C)o1 + chlorine (ClCl) → Cc1oc(C(C)(C)C)cc1Cl + hydrogen chloride (Cl)	-115
Cc1ccc(C)o1 + chlorine (ClCl) → Cc1ccc(CCl)o1 + hydrogen chloride (Cl)	-110
Cc1ccc(Cl)o1 + nitric acid (O[N+](=O)[O-]) → Cc1cc([N+](=O)[O-])c(Cl)o1 + water (O)	-106